**Calculated conformers (isolated molecules, atoms numbered as in the SMILES, hydrogens last, ±0.1 kcal/mol)**

CN[C@@H]1NC[C@@]2(C#Cc3cccc(C(=O)O)c3)[C@@H](SC)CS[C@H]12:

conformer: shape, relative energy (kcal/mol)
- 1: C1-N2-C3-N4 -156°; C12-C13-C14-O15 1°; C13-C14-O16-H35 -180°; C6-C18-S19-C20 -86°, 0.00
- 2: C1-N2-C3-N4 -157°; C12-C13-C14-O15 -1°; C13-C14-O16-H35 -180°; C6-C18-S19-C20 -86°, 0.15
- 3: C1-N2-C3-N4 -156°; C12-C13-C14-O15 180°; C13-C14-O16-H35 180°; C6-C18-S19-C20 -85°, 0.29
- 4: C1-N2-C3-N4 -157°; C12-C13-C14-O15 1°; C13-C14-O16-H35 180°; C6-C18-S19-C20 -170°, 0.72
- 5: C1-N2-C3-N4 -62°; C12-C13-C14-O15 0°; C13-C14-O16-H35 -180°; C6-C18-S19-C20 -85°, 1.50

CN[C@@H]1NC[C@@]2(C#Cc3cccc(C(=O)O)c3)[C@@H]1SC[C@H]2SC:

- 1: C1-N2-C3-N4 -179°; C12-C13-C14-O15 -179°; C13-C14-O16-H35 -180°; C20-C21-S22-C23 -149°, 0.00
- 2: C1-N2-C3-N4 -179°; C12-C13-C14-O15 -179°; C13-C14-O16-H35 -180°; C20-C21-S22-C23 -77°, 0.29
- 3: C1-N2-C3-N4 -72°; C12-C13-C14-O15 -180°; C13-C14-O16-H35 -180°; C20-C21-S22-C23 -75°, 0.33
- 4: C1-N2-C3-N4 -179°; C12-C13-C14-O15 0°; C13-C14-O16-H35 180°; C20-C21-S22-C23 -76°, 0.43
- 5: C1-N2-C3-N4 -63°; C12-C13-C14-O15 180°; C13-C14-O16-H35 -180°; C20-C21-S22-C23 -75°, 0.59

CN[C@@H]1NC[C@@H]2C[C@@](C)(C(C)C)[C@H](C(=O)C3CCC3)[C@H](/C=N/O)[C@H]21:

- 1: C1-N2-C3-N4 -75°; C7-C8-C10-C11 -168°; C8-C13-C14-O15 -76°; C13-C14-C16-C17 76°; C13-C20-C21-N22 107°; C5 on C6 equatorial; C9 on C8 equatorial; C10 on C8 axial; C14 on C13 axial; C21 on C20 equatorial; C3 on C24 equatorial, 0.00
- 2: C1-N2-C3-N4 -62°; C7-C8-C10-C11 43°; C8-C13-C14-O15 -78°; C13-C14-C16-C17 -133°; C13-C20-C21-N22 5°; C5 on C6 equatorial; C9 on C8 equatorial; C10 on C8 axial; C14 on C13 axial; C21 on C20 equatorial; C3 on C24 equatorial, 4.54
- 3: C1-N2-C3-N4 56°; C7-C8-C10-C11 -165°; C8-C13-C14-O15 79°; C13-C14-C16-C17 93°; C13-C20-C21-N22 8°; C5 on C6 equatorial; C9 on C8 equatorial; C10 on C8 axial; C14 on C13 axial; C21 on C20 equatorial; C3 on C24 equatorial, 4.76

CN[C@@H]1NC[C@@H]2C[C@](C)(C(C)C)[C@@H](C(=O)C3CCC3)[C@@H](/C=N\O)[C@H]21:

- 1: C1-N2-C3-N4 76°; C7-C8-C10-C11 65°; C8-C13-C14-O15 38°; C13-C14-C16-C17 145°; C13-C20-C21-N22 -144°; C5 on C6 equatorial; C9 on C8 axial; C10 on C8 equatorial; C14 on C13 equatorial; C21 on C20 axial; C3 on C24 equatorial, 0.00
- 2: C1-N2-C3-N4 -75°; C7-C8-C10-C11 162°; C8-C13-C14-O15 -108°; C13-C14-C16-C17 115°; C13-C20-C21-N22 -141°; C5 on C6 equatorial; C9 on C8 axial; C10 on C8 equatorial; C14 on C13 equatorial; C21 on C20 axial; C3 on C24 equatorial, 0.53
- 3: C1-N2-C3-N4 60°; C7-C8-C10-C11 -170°; C8-C13-C14-O15 24°; C13-C14-C16-C17 49°; C13-C20-C21-N22 -142°; C5 on C6 equatorial; C9 on C8 axial; C10 on C8 equatorial; C14 on C13 equatorial; C21 on C20 axial; C3 on C24 equatorial; hydrogen bond O23-H···N2 1.90 Å, 3.29
- 4: C1-N2-C3-N4 -65°; C7-C8-C10-C11 69°; C8-C13-C14-O15 87°; C13-C14-C16-C17 -91°; C13-C20-C21-N22 -83°, 3.81
- 5: C1-N2-C3-N4 77°; C7-C8-C10-C11 -75°; C8-C13-C14-O15 158°; C13-C14-C16-C17 171°; C13-C20-C21-N22 -146°; C5 on C6 equatorial; C9 on C8 axial; C10 on C8 equatorial; C14 on C13 equatorial; C21 on C20 axial; C3 on C24 equatorial, 5.34

CN[C@@H]1NC[C@@H]2CC[C@@H](C)[C@@H]21:

- 1: C1-N2-C3-N4 -67°, 0.00
- 2: C1-N2-C3-N4 -60°, 1.36
- 3: C1-N2-C3-N4 177°, 1.46
- 4: C1-N2-C3-N4 -70°, 2.42
- 5: C1-N2-C3-N4 -154°, 2.60

CN[C@@H]1NC[C@@H]2CC[C@@H](C)[C@H]21:

- 1: C1-N2-C3-N4 -63°, 0.00
- 2: C1-N2-C3-N4 176°, 1.49
- 3: C1-N2-C3-N4 -170°, 2.10
- 4: C1-N2-C3-N4 -77°, 2.17
- 5: C1-N2-C3-N4 -69°, 2.37